Conformers (computed, isolated molecules, atoms numbered as in the SMILES, hydrogens last, ±0.1 kcal/mol)

Cc1ccc(/C=N\O)c(/N=N/[C@@]23C[C@H](CCO)CC[C@H]2CCN3)c1:

conformer: shape, energy above the lowest (kcal/mol)
- 1: C4-C5-C6-N7 -110°; C6-N7-O8-H31 -175°; C5-C9-N10-N11 26°; N10-N11-C12-C13 91°; C13-C14-C15-C16 158°; N11 on C12 axial; N23 on C12 equatorial; C15 on C14 equatorial; C21 on C20 equatorial; hydrogen bond O8-H···O17 2.04 Å; hydrogen bond O17-H···N7 2.08 Å, 0.00
- 2: C4-C5-C6-N7 119°; C6-N7-O8-H31 -180°; C5-C9-N10-N11 144°; N10-N11-C12-C13 80°; C13-C14-C15-C16 63°; N11 on C12 axial; N23 on C12 equatorial; C15 on C14 equatorial; C21 on C20 equatorial; hydrogen bond O8-H···O17 1.78 Å, 0.01
- 3: C4-C5-C6-N7 -100°; C6-N7-O8-H31 -172°; C5-C9-N10-N11 23°; N10-N11-C12-C13 89°; C13-C14-C15-C16 164°; N11 on C12 axial; N23 on C12 equatorial; C15 on C14 equatorial; C21 on C20 equatorial; hydrogen bond O8-H···O17 2.01 Å; hydrogen bond O17-H···N7 2.12 Å, 0.05
- 4: C4-C5-C6-N7 42°; C6-N7-O8-H31 176°; C5-C9-N10-N11 42°; N10-N11-C12-C13 127°; C13-C14-C15-C16 75°; N11 on C12 axial; N23 on C12 equatorial; C15 on C14 equatorial; C21 on C20 equatorial; hydrogen bond O17-H···N7 1.97 Å, 1.03
- 5: C4-C5-C6-N7 -25°; C6-N7-O8-H31 -177°; C5-C9-N10-N11 -153°; N10-N11-C12-C13 115°; C13-C14-C15-C16 63°; N11 on C12 axial; N23 on C12 equatorial; C15 on C14 equatorial; C21 on C20 equatorial, 4.43

Cc1ccc(/C=N/O)c(S)c1:

- 1: C4-C5-C6-N7 -180°; C6-N7-O8-H18 -180°; C5-C9-S10-H19 -1°, 0.00
- 2: C4-C5-C6-N7 -14°; C6-N7-O8-H18 179°; C5-C9-S10-H19 171°, 0.96